# Enthalpies of isomers (calculated, isolated molecules, 298.15 K)

## C7H9NO4 (±0.2 kcal/mol)

isomer: ΔH relative to the lowest isomer listed (kcal/mol)
C=CC/C=C/C(=O)OC[N+](=O)[O-]: 0.0
C=CC/C=C\C(=O)OC[N+](=O)[O-]: 1.8

## C6H5NOS (±0.4 kcal/mol)

O=Cc1cccc(S)n1: 0.0
O=Cc1ccc(S)nc1: 0.3
O=Cc1cccnc1S: 1.3
O=Cc1cnccc1S: 1.3
O=Cc1cc(S)ccn1: 1.5
O=Cc1ccnc(S)c1: 2.0
O=Cc1ccc(S)cn1: 2.3
O=Cc1ccncc1S: 4.1
O=Cc1cncc(S)c1: 4.2
COc1ccc(C#N)s1: 18.7
CC#Cc1cc(S)no1: 64.5
C#Cc1cc(SC)no1: 70.2

## C11H10Cl2O (±0.2 kcal/mol)

O=C(/C=C/c1ccc(Cl)cc1)CCCl: 0.0
O=C(/C=C\c1ccc(Cl)cc1)CCCl: 4.5

## C7H13FO (±0.4 kcal/mol)

OCC[C@@H]1CCC[C@@H]1F: 0.0
OCC[C@@H]1CC[C@H](F)C1: 0.1
C[C@@]1(CCO)CC[C@@H]1F: 16.5

## C14H14FN3O (±0.3 kcal/mol)

CC(C)c1nc(/C=N/c2c(F)cccc2C=O)c[nH]1: 0.0
CC(C)c1nc(/C=N\c2c(F)cccc2C=O)c[nH]1: 1.1

## C9H7F3N2O2 (±0.7 kcal/mol)

O=CNC(=O)Nc1ccc(C(F)(F)F)cc1: 0.0
NC(=O)c1cccc(C(N)=O)c1C(F)(F)F: 5.4
CC(=O)/C=C/c1cnc(O)nc1C(F)(F)F: 36.0
O=C(COC(F)(F)F)/N=C/c1ccncc1: 43.6
FC(F)(F)Oc1c[nH]cc1Oc1ccc[nH]1: 60.1
N=C(CC(F)(F)F)c1ccc([N+](=O)[O-])cc1: 91.8
O=[N+]([O-])c1cc(C2CC2)nc(C(F)(F)F)c1: 108.5
O=[N+]([O-])c1ccc([C@@H]2N[C@H]2C(F)(F)F)cc1: 108.9

## C4H5ClN2O (±0.4 kcal/mol)

CCc1noc(Cl)n1: 0.0
COc1c[nH]nc1Cl: 5.1
CNc1nocc1Cl: 14.7

## C10H15NO (±0.2 kcal/mol)

C=C[C@@H](N/C=C\C(C)=O)C1CC1: 0.0
C=C[C@@H](N/C=C/C(C)=O)C1CC1: 4.7